Distorted molecules: calculated positions (Å) and forces (kcal/mol/Å, ±0.2); atoms in the order of the SMILES, hydrogens last

**CC#C/N=C/C=C/[N+](=O)[O-]**

Energy above the relaxed shape: 42.5 kcal/mol

Positions:
C1 4.237 0.889 -0.605
C2 2.831 0.510 -0.689
C3 1.664 0.197 -0.737
N4 0.387 -0.182 -0.913
C5 -0.429 -0.085 0.076
C6 -1.807 -0.490 -0.107
C7 -2.690 -0.409 0.889
N8 -4.070 -0.820 0.691
O9 -5.022 -0.670 1.960
O10 -4.408 -1.243 -0.403
H11 4.791 0.155 -0.022
H12 4.686 0.948 -1.595
H13 4.346 1.857 -0.119
H14 -0.118 0.294 1.050
H15 -2.109 -0.863 -1.075
H16 -2.505 -0.055 1.890

Forces:
C1 -0.2 1.0 0.0
C2 1.5 0.3 0.2
C3 -2.2 -0.5 -0.1
N4 1.5 0.1 -1.2
C5 -2.5 -0.1 1.9
C6 2.3 -1.1 -5.5
C7 -26.1 -0.7 19.1
N8 -61.9 1.4 55.8
O9 89.6 -12.5 -114.3
O10 -2.5 13.3 45.0
H11 0.1 -0.1 0.2
H12 -0.1 -0.1 -0.1
H13 0.0 -0.7 -0.2
H14 -0.2 -0.1 -0.1
H15 1.2 0.1 -0.5
H16 -0.4 -0.1 -0.1

Bond to hydrogen, length, relaxed length, force on H away from its neighbour:
C1–H11 1.089 1.089 0.2
C1–H12 1.089 1.089 0.0
C1–H13 1.089 1.089 -0.7
C5–H14 1.090 1.090 -0.2
C6–H15 1.080 1.080 0.1
C7–H16 1.078 1.078 -0.2

**CC(C)(C)c1cccc(P(C)(C)=O)c1**

Energy above the relaxed shape: 45.2 kcal/mol

Positions:
C1 2.660 -0.377 1.510
C2 1.648 -1.513 1.029
C3 2.403 -2.669 0.503
C4 0.708 -1.918 2.173
C5 0.762 -0.922 -0.017
C6 0.660 -1.473 -1.277
C7 -0.045 -0.792 -2.238
C8 -0.889 0.267 -1.954
C9 -0.857 0.804 -0.710
P10 -1.833 2.145 -0.125
C11 -3.554 1.705 -0.464
C12 -1.493 3.524 -1.296
O13 -1.670 2.514 1.294
C14 -0.079 0.095 0.288
H15 3.278 -0.095 0.752
H16 2.056 0.447 1.965
H17 3.230 -0.723 2.323
H18 1.832 -3.557 0.180
H19 3.075 -3.079 1.488
H20 3.059 -2.413 -0.213
H21 0.202 -1.147 2.604
H22 0.033 -2.775 1.902
H23 1.304 -2.424 3.009
H24 1.324 -2.254 -1.528
H25 -0.091 -1.257 -3.268
H26 -1.525 0.675 -2.733
H27 -4.181 2.595 -0.370
H28 -3.867 0.919 0.069
H29 -3.648 1.368 -1.616
H30 -0.429 3.804 -1.168
H31 -2.147 4.357 -1.115
H32 -1.640 3.175 -2.320
H33 -0.022 0.565 1.332

Forces:
C1 -88.4 -23.0 41.5
C2 -10.2 32.1 23.1
C3 9.9 -74.9 121.8
C4 54.8 -98.8 9.7
C5 -5.0 -20.8 0.4
C6 17.3 29.4 -8.4
C7 -24.2 -44.0 -56.9
C8 2.4 4.0 -33.3
C9 23.7 -37.6 66.5
P10 -29.7 36.5 -2.1
C11 25.2 51.0 -121.3
C12 18.7 -24.0 3.7
O13 10.9 -3.6 1.5
C14 -18.3 85.0 24.8
H15 34.6 25.0 -48.9
H16 13.5 -7.3 -19.5
H17 21.0 -18.5 22.3
H18 -1.4 13.4 4.3
H19 -36.3 21.1 -63.1
H20 54.9 19.9 -58.5
H21 -35.8 48.7 21.4
H22 6.4 25.8 -5.1
H23 -8.8 20.0 -20.4
H24 5.3 -19.1 -11.8
H25 2.9 17.4 28.0
H26 4.2 0.7 0.0
H27 1.2 -5.3 6.1
H28 -27.6 -63.9 53.4
H29 5.4 17.4 55.2
H30 -15.0 -0.1 -1.4
H31 -4.5 8.0 5.7
H32 1.1 0.8 0.3
H33 -8.4 -15.4 -39.1

Bond to hydrogen, length, relaxed length, force on H away from its neighbour:
C1–H15 1.018 1.091 64.4
C1–H16 1.118 1.088 -20.6
C1–H17 1.051 1.091 34.7
C3–H18 1.104 1.090 -11.3
C3–H19 1.261 1.091 -75.5
C3–H20 1.004 1.090 82.6
C4–H21 1.018 1.089 63.7
C4–H22 1.124 1.090 -22.3
C4–H23 1.145 1.091 -28.3
C6–H24 1.055 1.080 20.3
C7–H25 1.131 1.081 -32.8
C8–H26 1.085 1.081 -2.2
C11–H27 1.093 1.089 -4.5
C11–H28 1.000 1.088 87.3
C11–H29 1.204 1.089 -58.1
C12–H30 1.108 1.088 -14.6
C12–H31 1.074 1.090 9.9
C12–H32 1.092 1.090 -0.7
C14–H33 1.146 1.082 -42.3